## Computed conformers (isolated molecules, atoms numbered as in the SMILES, hydrogens last, from a machine-learned potential, ±0.4 kJ/mol)

### COc1cncn1[C@H](C)CS

conformer,shape,ΔE (kJ/mol)
1,C1-O2-C3-C4 1°; C6-N7-C8-C9 -120°; N7-C8-C10-S11 -60°; C8-C10-S11-H23 62°,0.0
2,C1-O2-C3-C4 -2°; C6-N7-C8-C9 26°; N7-C8-C10-S11 61°; C8-C10-S11-H23 -67°,0.7
3,C1-O2-C3-C4 0°; C6-N7-C8-C9 -116°; N7-C8-C10-S11 -168°; C8-C10-S11-H23 71°,6.0
4,C1-O2-C3-C4 0°; C6-N7-C8-C9 -117°; N7-C8-C10-S11 -167°; C8-C10-S11-H23 -75°,6.0

### COc1cncnc1/C=N/O

conformer,shape,ΔE (kJ/mol)
1,C1-O2-C3-C4 0°; N7-C8-C9-N10 -179°; C9-N10-O11-H18 -180°,0.0
2,C1-O2-C3-C4 0°; N7-C8-C9-N10 0°; C9-N10-O11-H18 -180°,2.0
3,C1-O2-C3-C4 -97°; N7-C8-C9-N10 173°; C9-N10-O11-H18 -179°,6.6

### COc1cncnc1CN

conformer,shape,ΔE (kJ/mol)
1,C1-O2-C3-C4 -1°; N7-C8-C9-N10 -1°; C8-C9-N10-H18 -57°,0.0
2,C1-O2-C3-C4 2°; N7-C8-C9-N10 -25°; C8-C9-N10-H18 41°,3.3
3,C1-O2-C3-C4 1°; N7-C8-C9-N10 116°; C8-C9-N10-H18 74°,7.0
4,C1-O2-C3-C4 101°; N7-C8-C9-N10 -80°; C8-C9-N10-H18 60°,11.1

### COc1cncnc1N(C)c1cncnc1F

conformer,shape,ΔE (kJ/mol)
1,C1-O2-C3-C4 0°; N7-C8-N9-C10 -6°; C8-N9-C11-C12 -37°,0.0
2,C1-O2-C3-C4 106°; N7-C8-N9-C10 -5°; C8-N9-C11-C12 -38°,6.1
3,C1-O2-C3-C4 -100°; N7-C8-N9-C10 1°; C8-N9-C11-C12 -138°,7.3
4,C1-O2-C3-C4 -3°; N7-C8-N9-C10 -125°; C8-N9-C11-C12 -130°,8.6

### COc1cncnc1OC(C)(C)C

conformer,shape,ΔE (kJ/mol)
1,C1-O2-C3-C4 -1°; N7-C8-O9-C10 0°; C8-O9-C10-C11 180°,0.0
2,C1-O2-C3-C4 -114°; N7-C8-O9-C10 -5°; C8-O9-C10-C11 -177°,5.2

### COc1cncnn1

conformer,shape,ΔE (kJ/mol)
1,C1-O2-C3-C4 180°,0.0
2,C1-O2-C3-C4 1°,21.8